Computed acidities (gas phase, 298.15 K, machine-learned potential, ±0.5 kcal/mol):

CCOC(=O)C(N)F:

| ion formed | atom | deprotonation enthalpy (kcal/mol) |
| --- | --- | --- |
| CCOC(=O)[C-](N)F | C | 376.0 |

CS(=O)C=CC=CO:

| ion formed | atom | deprotonation enthalpy (kcal/mol) |
| --- | --- | --- |
| CS(=O)C=CC=C[O-] | O | 329.8 |
| [CH2-]S(=O)C=CC=CO | C | 369.5 |

FC(F)(F)CNCCc1ccccc1:

| ion formed | atom | deprotonation enthalpy (kcal/mol) |
| --- | --- | --- |
| FC(F)(F)C[N-]CCc1ccccc1 | N | 373.4 |

CCCOc1cccc(S)c1:

| ion formed | atom | deprotonation enthalpy (kcal/mol) |
| --- | --- | --- |
| CCCOc1cccc([S-])c1 | S | 339.2 |

COc1cc(CCC=NO)c(CO)cn1:

| ion formed | atom | deprotonation enthalpy (kcal/mol) |
| --- | --- | --- |
| COc1cc(CCC=N[O-])c(CO)cn1 | O | 349.3 |
| COc1cc(CCC=NO)c(C[O-])cn1 | O | 362.9 |